**Isomers (calculated, isolated molecules, 298.15 K)**

**C3H5BF4 (±1.5 kJ/mol)**

{"isomer": "FC(F)BCC(F)F", "enthalpy_above_the_lowest_of_these_kj_per_mol": 18}
{"isomer": "FCCBC(F)(F)F", "enthalpy_above_the_lowest_of_these_kj_per_mol": 0}

**C4H6F2N2O3 (±2 kJ/mol)**

{"isomer": "O=C(O)CNC(=O)NC(F)F", "enthalpy_above_the_lowest_of_these_kj_per_mol": 0}
{"isomer": "CC(=O)NN(C(=O)O)C(F)F", "enthalpy_above_the_lowest_of_these_kj_per_mol": 103}

**C11H19ClN4O3S (±1.3 kJ/mol)**

{"isomer": "NC[C@]12COCN[C@@H]1[C@H](/N=C\\[C@H]1O[C@H](NO)C[C@H]1Cl)S2", "enthalpy_above_the_lowest_of_these_kj_per_mol": 46}
{"isomer": "NC[C@]12COCN[C@H]1[C@@H](/N=C\\[C@H]1O[C@H](NO)C[C@H]1Cl)S2", "enthalpy_above_the_lowest_of_these_kj_per_mol": 0}
{"isomer": "NC[C@]12COCN[C@@H]1[C@H](/N=C/[C@@H]1O[C@@H](NO)C[C@H]1Cl)S2", "enthalpy_above_the_lowest_of_these_kj_per_mol": 33}
{"isomer": "NC[C@]12COCN[C@@H]1[C@H](/N=C/[C@H]1O[C@H](NO)C[C@H]1Cl)S2", "enthalpy_above_the_lowest_of_these_kj_per_mol": 36}

**C13H14O3 (±1.1 kJ/mol)**

{"isomer": "COC(=O)CC(=O)/C=C/Cc1ccccc1", "enthalpy_above_the_lowest_of_these_kj_per_mol": 0}
{"isomer": "COC(=O)CC(=O)/C=C\\Cc1ccccc1", "enthalpy_above_the_lowest_of_these_kj_per_mol": 11}

**C9H10FNO (±0.9 kJ/mol)**

{"isomer": "COc1ccc(/C=N\\CF)cc1", "enthalpy_above_the_lowest_of_these_kj_per_mol": 30}
{"isomer": "COc1ccc(/C=N/CF)cc1", "enthalpy_above_the_lowest_of_these_kj_per_mol": 0}

**C5H11O3P (±0.8 kJ/mol)**

{"isomer": "CP(C)[C@H](O)[C@@H](O)C=O", "enthalpy_above_the_lowest_of_these_kj_per_mol": 0}
{"isomer": "CP(C)[C@H](O)[C@H](O)C=O", "enthalpy_above_the_lowest_of_these_kj_per_mol": 4}

**C10H18N2O3 (±1 kJ/mol)**

{"isomer": "COC(=O)/C(CN1CCC[C@H](C)C1)=N/O", "enthalpy_above_the_lowest_of_these_kj_per_mol": 0}
{"isomer": "COC(=O)/C(CN1CCC[C@H](C)C1)=N\\O", "enthalpy_above_the_lowest_of_these_kj_per_mol": 5}

**C18H26N2O3S (±1.4 kJ/mol)**

{"isomer": "CS(=O)(=O)c1ccc(C(=O)N[C@H]2CC[C@@H]3CCCNC[C@@H]3C2)cc1", "enthalpy_above_the_lowest_of_these_kj_per_mol": 12}
{"isomer": "CS(=O)(=O)c1ccc(C(=O)N[C@H]2CC[C@H]3CCCNC[C@@H]3C2)cc1", "enthalpy_above_the_lowest_of_these_kj_per_mol": 2}
{"isomer": "CS(=O)(=O)c1ccc(C(=O)N[C@H]2CC[C@H]3CCCNC[C@H]3C2)cc1", "enthalpy_above_the_lowest_of_these_kj_per_mol": 16}
{"isomer": "CS(=O)(=O)c1ccc(C(=O)N[C@H]2CC[C@@H]3CCCNC[C@H]3C2)cc1", "enthalpy_above_the_lowest_of_these_kj_per_mol": 0}